Calculated bonds broken and formed (isolated molecules, 298.15 K, bond dissociation enthalpies in kcal/mol, from a machine-learned potential, ±0.5 kcal/mol)

O=NOCB(O)O + hydrogen bromide, Br → OB(O)CBr + O=NO; broken C-O in O=NOCB(O)O 54.7, Br-H in hydrogen bromide, Br 87.2; formed C-Br in OB(O)CBr 67.8, O-H in O=NO 78.9; ΔH 141.9 - 146.7 = -4.8 kcal/mol

O=C(O)C(=O)C=CCO + ammonia, N → NC=CCO + O=CC(=O)O; broken C-C in O=C(O)C(=O)C=CCO 101.0, N-H in ammonia, N 107.2; formed C-N in NC=CCO 103.5, C-H in O=CC(=O)O 91.2; ΔH 208.2 - 194.7 = 13.5 kcal/mol

OCCC1CCSCN1 + hydrogen, [H][H] → C1CNCSC1 + ethanol, CCO; broken C-C in OCCC1CCSCN1 88.3, H-H in hydrogen, [H][H] 104.1; formed C-H in C1CNCSC1 94.5, C-H in ethanol, CCO 101.9; ΔH 192.4 - 196.4 = -4.0 kcal/mol

CC(C)(C)COC(=O)NCC=O + hydrogen chloride, Cl → O=CCl + CNC(=O)OCC(C)(C)C; broken C-C in CC(C)(C)COC(=O)NCC=O 77.7, Cl-H in hydrogen chloride, Cl 103.0; formed C-Cl in O=CCl 82.9, C-H in CNC(=O)OCC(C)(C)C 93.9; ΔH 180.7 - 176.8 = 3.9 kcal/mol